Isomers of C8H12F2O, calculated (isolated molecules, 298.15 K, ±0.009 eV)

isomer	ΔH relative to the lowest isomer listed (eV)
FC(F)[C@@]12CCC[C@H]1COC2	0.671
FC(F)[C@@]12CCC[C@@H]1COC2	0.000